## Acidities, calculated (isolated molecules, 298.15 K, ±0.5 kcal/mol)

### COC(=O)C(C=O)CSC

ion formed           atom  deprotonation enthalpy (kcal/mol)
COC(=O)[C-](C=O)CSC  C     331.8

### C=CC1CC(=O)N(C(=O)OC)C1

ion formed                   atom  deprotonation enthalpy (kcal/mol)
C=CC1[CH-]C(=O)N(C(=O)OC)C1  C     359.4

### N#CCOC(=O)C(O)C=O

ion formed             atom  deprotonation enthalpy (kcal/mol)
N#CCOC(=O)[C-](O)C=O   C     325.9
N#CCOC(=O)C([O-])C=O   O     349.4
N#C[CH-]OC(=O)C(O)C=O  C     353.8

### CC(C)c1nccc(O)n1

ion formed           atom  deprotonation enthalpy (kcal/mol)
CC(C)c1nccc([O-])n1  O     338.1

### CC(=O)NCC(CO)c1cccs1

ion formed                 atom  deprotonation enthalpy (kcal/mol)
CC(=O)[N-]CC(CO)c1cccs1    N     347.8
CC(=O)NCC(C[O-])c1cccs1    O     354.4
[CH2-]C(=O)NCC(CO)c1cccs1  C     365.1

### C=CC[SiH2]CO

ion formed       atom  deprotonation enthalpy (kcal/mol)
C=CC[SiH2]C[O-]  O     367.7

### C=CC(O)CC(=O)O

ion formed          atom  deprotonation enthalpy (kcal/mol)
C=CC(O)CC(=O)[O-]   O     333.7
C=CC(O)[CH-]C(=O)O  C     358.3

### Nc1ccc(-c2cc(S)no2)cc1

ion formed                  atom  deprotonation enthalpy (kcal/mol)
Nc1ccc(-c2cc([S-])no2)cc1   S     335.2
[NH-]c1ccc(-c2cc(S)no2)cc1  N     350.4